Calculated reaction enthalpies from bond strengths (isolated molecules, 298.15 K, bond dissociation enthalpies in kJ/mol, from a machine-learned potential, ±2 kJ/mol)

Clc1cnc(Cl)nc1 + N → Nc1nc(Cl)ncc1Cl + [H][H]
Broken: C-H in Clc1cnc(Cl)nc1 455.1, N-H in N 448.6
Formed: C-N in Nc1nc(Cl)ncc1Cl 468.4, H-H in [H][H] 435.4
ΔH = 903.7 - 903.8 = -0.1 kJ/mol